**Calculated tautomeric equilibria (gas phase, 298.15 K, ±0.3 to 0.9 kcal/mol)**

tautomer A: tautomer B | ΔH (A to B) (kcal/mol) | ΔG (A to B) (kcal/mol)
C#Cc1c[nH]nn1: C#Cc1cnn[nH]1 | -0.4 | -0.4
C#Cc1cn[nH]n1: C#Cc1cnn[nH]1 | 3.0 | 3.0
OC1=C(Br)CCC1c1cccs1: O=C1C(Br)CCC1c1cccs1 | -7.2 | -6.8
OC1=C(c2cccs2)CCC1Br: O=C1C(Br)CCC1c1cccs1 | -1.6 | -1.2
CN=C1C=CC=NC1=C(C)C1=CNC([Si](C)(C)C)=CN1: CNc1cccnc1C(C)c1cnc([Si](C)(C)C)cn1 | -48.0 | -47.6
CNC1=CC=CNC1=C(C)c1cnc([Si](C)(C)C)cn1: CNc1cccnc1C(C)c1cnc([Si](C)(C)C)cn1 | -16.4 | -16.6
CNc1cccnc1C(C)=C1C=NC([Si](C)(C)C)=CN1: CNc1cccnc1C(C)c1cnc([Si](C)(C)C)cn1 | -15.3 | -15.1
CC(C)CC(O)C=C(O)O: CC(C)CC(O)CC(=O)O | -22.1 | -22.0
C=C(O)C1CCCc2c3nnnc-3n[nH]c21: CC(=O)C1CCCc2c1nnc1nn[nH]c21 | -16.9 | -17.6
CC(O)=C1CCCc2c1nnc1n[nH]nc21: CC(=O)C1CCCc2c1nnc1nn[nH]c21 | -1.6 | -1.7
CC(O)=C1CCCc2c3nnnc-3n[nH]c21: CC(=O)C1CCCc2c1nnc1nn[nH]c21 | -12.3 | -12.1
O=C(O)C(O)=Cc1ccccc1: O=C(O)C(=O)Cc1ccccc1 | 0.3 | -0.2